Computed geometry (isolated molecules, Å, at the energy minimum)

28
C13H10N2O3
O -0.007 3.315 2.000
H -0.916 2.118 -2.172
C -0.063 -1.778 2.589
H -0.057 -2.856 2.470
C 0.091 -1.140 -2.249
N -0.080 -1.314 3.814
H 0.247 -1.458 -5.440
H 0.728 2.546 -1.801
H -0.695 -2.836 -4.867
H -0.071 -0.237 5.754
C -0.083 1.346 0.567
C -0.000 0.833 -0.728
C -0.077 0.037 3.920
O -0.070 0.523 5.162
H 0.397 1.111 -2.800
O -0.489 3.587 -0.131
N -0.078 0.911 2.952
H 0.050 2.565 2.637
C 0.065 1.700 -1.951
C -0.212 2.842 0.775
H 1.067 -2.874 -4.779
C -0.004 -1.452 0.139
C 0.033 -0.587 -0.930
H 0.011 -2.520 -0.028
C -0.048 -0.948 1.447
C 0.138 -1.642 -3.347
C -0.072 0.442 1.672
C 0.192 -2.234 -4.678
SMILES: CC#Cc1cc2cnc(O)nc2c(C(=O)O)c1C

24
C5H9N3O5S2
C -0.787 0.850 -0.971
H -2.651 -0.404 -2.803
N -0.033 0.765 -2.015
O -0.158 0.810 0.213
C 1.245 0.646 -1.486
H 1.052 -1.004 3.191
O 3.613 0.750 0.476
N 1.201 -1.632 2.410
H -0.580 -0.996 1.667
C 2.324 -1.220 1.637
H -4.062 0.684 -2.615
O -2.884 2.350 -0.642
H 2.415 -1.823 0.737
C 1.156 0.670 -0.135
S -2.560 0.988 -0.914
H 3.241 -1.288 2.226
H -2.510 1.333 -3.232
S 2.362 0.513 1.129
O -3.007 -0.055 -0.046
N 0.030 -1.804 1.613
O 1.917 1.294 2.242
H 2.125 0.561 -2.097
H -0.473 -2.595 1.990
C -2.977 0.606 -2.576
SMILES: CS(=O)(=O)c1ncc(S(=O)(=O)CNN)o1

30
C13H12N4O
C 2.614 -2.839 2.365
H -0.568 -0.827 1.316
C -0.360 2.208 -0.742
H -4.148 -2.192 -0.375
N 1.659 -1.922 2.231
H 2.805 -3.189 3.371
C 3.108 -2.927 0.167
C -3.847 -1.156 -0.400
O 0.159 -0.126 -0.499
C 2.138 -1.971 -0.102
H 1.755 1.741 -0.564
H -1.876 -1.583 -0.971
H -4.589 -0.418 -0.126
N -2.534 2.930 -1.054
C -0.769 0.868 -0.676
C -2.949 1.670 -1.010
N -1.241 3.198 -0.919
C 0.357 -0.449 0.874
H 3.705 -3.350 -0.630
H 2.553 4.036 -0.474
C -2.601 -0.814 -0.739
C 1.498 3.827 -0.564
N 3.361 -3.372 1.398
H 0.660 0.442 1.432
H 1.942 -1.617 -1.101
C 1.059 2.567 -0.613
H -4.012 1.535 -1.163
H 0.807 4.655 -0.617
C 1.427 -1.491 0.988
C -2.113 0.566 -0.804
SMILES: C=Cc1cnnc(C=C)c1OCc1ccncn1